**Calculated isomers (gas phase, 298.15 K)**

C19H32O (±4 kJ/mol):

{"isomer": "C1C[C@H]2CC[C@H](CO[C@@H]3CC[C@H]4CCC[C@H]4C3)C[C@@H]2C1", "delta_h_relative_to_the_lowest_isomer_listed_kj_per_mol": 0}
{"isomer": "OCC[C@]12CCC[C@H]1CC[C@H]2C[C@@H]1CC[C@@H]2CCC[C@@H]21", "delta_h_relative_to_the_lowest_isomer_listed_kj_per_mol": 6}

C9H11NS (±2 kJ/mol):

{"isomer": "c1cc2c(cn1)CCSCC2", "delta_h_relative_to_the_lowest_isomer_listed_kj_per_mol": 0}
{"isomer": "C#C[C@H]1C[C@@](C)(C#C)N[C@@H]1S", "delta_h_relative_to_the_lowest_isomer_listed_kj_per_mol": 348}

C11H24N4 (±1 kJ/mol):

{"isomer": "CC(C)[C@]12NCN[C@@H]1CCCCN2CN", "delta_h_relative_to_the_lowest_isomer_listed_kj_per_mol": 0}
{"isomer": "CC(C)[C@]12NCN[C@H]1CCCCN2CN", "delta_h_relative_to_the_lowest_isomer_listed_kj_per_mol": 3}